Proton affinities (computed, gas phase, 298.15 K, ±0.5 kcal/mol)

**CSc1cccc(C=CCN(C)C)c1**

| ion formed | atom | proton affinity (kcal/mol) |
| --- | --- | --- |
| CSc1cccc(C=CC[NH+](C)C)c1 | N | 234.7 |
| C[SH+]c1cccc(C=CCN(C)C)c1 | S | 203.8 |

**COC1(CCO)CCCC(Cl)C(CO)C1**

| ion formed | atom | proton affinity (kcal/mol) |
| --- | --- | --- |
| COC1(CCO)CCCC(Cl)C(C[OH2+])C1 | O | 220.1 |
| C[OH+]C1(CCO)CCCC(Cl)C(CO)C1 | O | 217.5 |

**CCC=N**

| ion formed | atom | proton affinity (kcal/mol) |
| --- | --- | --- |
| CCC=[NH2+] | N | 220.2 |

**COC(N)C(=O)NCC=O**

| ion formed | atom | proton affinity (kcal/mol) |
| --- | --- | --- |
| COC([NH3+])C(=O)NCC=O | N | 219.5 |
| COC(N)C(=[OH+])NCC=O | O | 218.6 |
| C[OH+]C(N)C(=O)NCC=O | O | 208.7 |

**CC=NC(=O)C[SiH3]**

| ion formed | atom | proton affinity (kcal/mol) |
| --- | --- | --- |
| CC=[NH+]C(=O)C[SiH3] | N | 216.0 |
| CC=NC(=[OH+])C[SiH3] | O | 207.9 |

**Cc1ccc(PCC=O)cc1**

| ion formed | atom | proton affinity (kcal/mol) |
| --- | --- | --- |
| Cc1ccc([PH2+]CC=O)cc1 | P | 219.5 |
| Cc1ccc(PCC=[OH+])cc1 | O | 204.6 |

**N=CCF**

| ion formed | atom | proton affinity (kcal/mol) |
| --- | --- | --- |
| [NH2+]=CCF | N | 211.0 |

**C=NCS(C)(=O)=O**

| ion formed | atom | proton affinity (kcal/mol) |
| --- | --- | --- |
| C=[NH+]CS(C)(=O)=O | N | 207.5 |
| C=NCS(C)(=O)=[OH+] | O | 195.6 |

**Cc1ccc(C(O)C(O)CC2CO2)cc1**

| ion formed | atom | proton affinity (kcal/mol) |
| --- | --- | --- |
| Cc1ccc(C(O)C(O)CC2C[OH+]2)cc1 | O | 212.1 |
| Cc1ccc(C([OH2+])C(O)CC2CO2)cc1 | O | 210.7 |
| Cc1ccc(C(O)C([OH2+])CC2CO2)cc1 | O | 209.7 |

**N#Cc1cnc(C#N)cn1**

| ion formed | atom | proton affinity (kcal/mol) |
| --- | --- | --- |
| N#Cc1c[nH+]c(C#N)cn1 | N | 184.7 |
| N#Cc1cnc(C#[NH+])cn1 | N | 177.4 |

**C=Cc1ncn(CO)n1**

| ion formed | atom | proton affinity (kcal/mol) |
| --- | --- | --- |
| C=Cc1nn(CO)c[nH+]1 | N | 219.3 |
| C=Cc1ncn(CO)[nH+]1 | N | 210.4 |